Reaction thermochemistry, computed (gas phase, 298.15 K, machine-learned potential, ±1.2 kcal/mol)

reaction: heat of reaction (kcal/mol)
O=C(OCS(=O)(=O)Nc1ccc2ccccc2c1)c1cnon1 + chlorine (ClCl) = O=C(OCS(=O)(=O)Nc1ccc2cc(Cl)ccc2c1)c1cnon1 + hydrogen chloride (Cl): -29.0
O=C(OCS(=O)(=O)Nc1ccc2ccccc2c1)c1cnon1 + nitric acid (O[N+](=O)[O-]) = O=C(OCS(=O)(=O)Nc1cc([N+](=O)[O-])c2ccccc2c1)c1cnon1 + water (O): -24.4
O=C(OCS(=O)(=O)Nc1ccc2ccccc2c1)c1cnon1 + nitric acid (O[N+](=O)[O-]) = O=C(OCS(=O)(=O)Nc1ccc2cc([N+](=O)[O-])ccc2c1)c1cnon1 + water (O): -28.7
O=C(OCS(=O)(=O)Nc1ccc2ccccc2c1)c1cnon1 + water (O) = O=C(O)c1cnon1 + O=S(=O)(CO)Nc1ccc2ccccc2c1: 1.6
O=C(OCS(=O)(=O)Nc1ccc2ccccc2c1)c1cnon1 + chlorine (ClCl) = O=C(OCS(=O)(=O)Nc1ccc2ccccc2c1Cl)c1cnon1 + hydrogen chloride (Cl): -29.8
O=C(OCS(=O)(=O)Nc1ccc2ccccc2c1)c1cnon1 + chlorine (ClCl) = O=C(OC(Cl)S(=O)(=O)Nc1ccc2ccccc2c1)c1cnon1 + hydrogen chloride (Cl): -24.0
O=C(OCS(=O)(=O)c1ccccc1CC(O)O)c1n[nH]cc1NO + chlorine (ClCl) = O=C(OC(Cl)S(=O)(=O)c1ccccc1CC(O)O)c1n[nH]cc1NO + hydrogen chloride (Cl): -21.5
O=C(OCS(=O)(=O)c1ccccc1CC(O)O)c1n[nH]cc1NO + water (O) = O=C(O)c1n[nH]cc1NO + O=S(=O)(CO)c1ccccc1CC(O)O: 1.5
O=C(OCS(=O)(=O)c1ccccc1CC(O)O)c1n[nH]cc1NO + nitric acid (O[N+](=O)[O-]) = O=C(OCS(=O)(=O)c1ccccc1CC(O)O)c1n[nH]c([N+](=O)[O-])c1NO + water (O): -22.5
O=C(OCS(=O)(=O)c1ccccc1CC(O)O)c1n[nH]cc1NO + nitric acid (O[N+](=O)[O-]) = O=C(OCS(=O)(=O)c1cc([N+](=O)[O-])ccc1CC(O)O)c1n[nH]cc1NO + water (O): -26.4
O=C(OCS(=O)(=O)c1ccccc1CC(O)O)c1n[nH]cc1NO + methane (C) = Cc1n[nH]cc1NO + O=COCS(=O)(=O)c1ccccc1CC(O)O: 12.8
O=C(OCS(=O)(=O)c1ccccc1CC(O)O)c1n[nH]cc1NO + methane (C) = CC(O)O + Cc1ccccc1S(=O)(=O)COC(=O)c1n[nH]cc1NO: 4.5
O=C(OCS(=O)(=O)c1ccccc1CC(O)O)c1n[nH]cc1NO + chlorine (ClCl) = O=C(OCS(=O)(=O)c1ccccc1C(Cl)C(O)O)c1n[nH]cc1NO + hydrogen chloride (Cl): -24.9
O=C(OCS(=O)(=O)c1ccccc1CC(O)O)c1n[nH]cc1NO = O=C(OCS(=O)(=O)c1ccccc1C=CO)c1n[nH]cc1NO + water (O): 13.9
O=C(Oc1c(CNc2ccco2)c[nH]c1Cl)c1cccnn1 + chlorine (ClCl) = O=C(Oc1c(Cl)[nH]c(Cl)c1CNc1ccco1)c1cccnn1 + hydrogen chloride (Cl): -26.6
O=C(Oc1c(CNc2ccco2)c[nH]c1Cl)c1cccnn1 + chlorine (ClCl) = O=C(Oc1c(CNc2cc(Cl)co2)c[nH]c1Cl)c1cccnn1 + hydrogen chloride (Cl): -27.1
O=C(Oc1c(CNc2ccco2)c[nH]c1Cl)c1cccnn1 + chlorine (ClCl) = O=C(Oc1c(C(Cl)Nc2ccco2)c[nH]c1Cl)c1cccnn1 + hydrogen chloride (Cl): -33.9
O=C(Oc1c(CNc2ccco2)c[nH]c1Cl)c1cccnn1 + methane (C) = CNc1ccco1 + Cc1c[nH]c(Cl)c1OC(=O)c1cccnn1: 5.1
O=C(Oc1c(CNc2ccco2)c[nH]c1Cl)c1cccnn1 + nitric acid (O[N+](=O)[O-]) = O=C(Oc1c(CNc2cc([N+](=O)[O-])co2)c[nH]c1Cl)c1cccnn1 + water (O): -28.0
O=C(Oc1c(CNc2ccco2)c[nH]c1Cl)c1cccnn1 + nitric acid (O[N+](=O)[O-]) = O=C(Oc1c(CNc2occc2[N+](=O)[O-])c[nH]c1Cl)c1cccnn1 + water (O): -37.7
O=C(Oc1c(CNc2ccco2)c[nH]c1Cl)c1cccnn1 + methane (C) = Cc1cccnn1 + O=COc1c(CNc2ccco2)c[nH]c1Cl: 5.4
O=C(Oc1c(CNc2ccco2)c[nH]c1Cl)c1cccnn1 + water (O) = O=C(O)c1cccnn1 + Oc1c(CNc2ccco2)c[nH]c1Cl: -4.7
O=C(Oc1ccc(C(F)F)cc1C(=O)O)c1ccnnc1 + methylamine (CN) = CNC(=O)c1cc(C(F)F)ccc1OC(=O)c1ccnnc1 + water (O): -7.7
O=C(Oc1ccc(C(F)F)cc1C(=O)O)c1ccnnc1 = O=C(Oc1ccc(C(F)F)cc1)c1ccnnc1 + carbon dioxide (O=C=O): -6.0
O=C(Oc1ccc(C(F)F)cc1C(=O)O)c1ccnnc1 + chlorine (ClCl) = O=C(Oc1c(Cl)cc(C(F)F)cc1C(=O)O)c1ccnnc1 + hydrogen chloride (Cl): -26.4
O=C(Oc1ccc(C(F)F)cc1C(=O)O)c1ccnnc1 + water (O) = O=C(O)c1cc(C(F)F)ccc1O + O=C(O)c1ccnnc1: -9.8
O=C(Oc1ccc(C(F)F)cc1C(=O)O)c1ccnnc1 + methane (C) = Cc1ccc(OC(=O)c2ccnnc2)c(C(=O)O)c1 + FCF: 4.6
O=C(Oc1ccc(C(F)F)cc1C(=O)O)c1ccnnc1 + methanol (CO) = COC(=O)c1cc(C(F)F)ccc1OC(=O)c1ccnnc1 + water (O): -5.4
O=C(Oc1ccc(C(F)F)cc1C(=O)O)c1ccnnc1 + nitric acid (O[N+](=O)[O-]) = O=C(O)c1cc(C(F)F)ccc1OC(=O)c1cnncc1[N+](=O)[O-] + water (O): -21.0
O=C(Oc1ccc(C(F)F)cc1C(=O)O)c1ccnnc1 + chlorine (ClCl) = O=C(Oc1ccc(C(F)(F)Cl)cc1C(=O)O)c1ccnnc1 + hydrogen chloride (Cl): -29.4
O=C(Oc1ccc(NO)cn1)c1nnon1 + nitric acid (O[N+](=O)[O-]) = O=C(Oc1ccc(NO)c([N+](=O)[O-])n1)c1nnon1 + water (O): -27.8
O=C(Oc1ccc(NO)cn1)c1nnon1 + water (O) = O=C(O)c1nnon1 + ONc1ccc(O)nc1: -5.2
O=C(Oc1ccc(NO)cn1)c1nnon1 + methane (C) = Cc1nnon1 + O=COc1ccc(NO)cn1: -2.4
O=C(Oc1ccc(NO)cn1)c1nnon1 + chlorine (ClCl) = O=C(Oc1cc(Cl)c(NO)cn1)c1nnon1 + hydrogen chloride (Cl): -28.5
O=C(Oc1ccc(NO)cn1)c1nnon1 + nitric acid (O[N+](=O)[O-]) = O=C(Oc1cc([N+](=O)[O-])c(NO)cn1)c1nnon1 + water (O): -26.0
O=C(Oc1ccc(NO)cn1)c1nnon1 + chlorine (ClCl) = O=C(Oc1ccc(NO)c(Cl)n1)c1nnon1 + hydrogen chloride (Cl): -30.9
O=C(Oc1ccc2nnc3n[nH]nc3c2c1)c1ccccn1 + nitric acid (O[N+](=O)[O-]) = O=C(Oc1ccc2nnc3n[nH]nc3c2c1)c1cc([N+](=O)[O-])ccn1 + water (O): -26.4
O=C(Oc1ccc2nnc3n[nH]nc3c2c1)c1ccccn1 + chlorine (ClCl) = O=C(Oc1cc(Cl)c2nnc3n[nH]nc3c2c1)c1ccccn1 + hydrogen chloride (Cl): -25.6
O=C(Oc1ccc2nnc3n[nH]nc3c2c1)c1ccccn1 + chlorine (ClCl) = O=C(Oc1ccc2nnc3n[nH]nc3c2c1)c1ncccc1Cl + hydrogen chloride (Cl): -23.7
O=C(Oc1ccc2nnc3n[nH]nc3c2c1)c1ccccn1 + nitric acid (O[N+](=O)[O-]) = O=C(Oc1ccc2nnc3n[nH]nc3c2c1)c1cccc([N+](=O)[O-])n1 + water (O): -27.1
O=C(Oc1ccc2nnc3n[nH]nc3c2c1)c1ccccn1 + water (O) = 2-carboxypyridine (O=C(O)c1ccccn1) + Oc1ccc2nnc3n[nH]nc3c2c1: -6.5
O=C(Oc1cccc2[nH]cc(C=NO)c12)c1cocn1 + chlorine (ClCl) = O=C(Oc1cc(Cl)cc2[nH]cc(C=NO)c12)c1cocn1 + hydrogen chloride (Cl): -28.3
O=C(Oc1cccc2[nH]cc(C=NO)c12)c1cocn1 + methane (C) = C=NO + Cc1c[nH]c2cccc(OC(=O)c3cocn3)c12: 9.5
O=C(Oc1cccc2[nH]cc(C=NO)c12)c1cocn1 + water (O) = O=C(O)c1cocn1 + ON=Cc1c[nH]c2cccc(O)c12: -7.6
O=C(Oc1cccc2[nH]cc(C=NO)c12)c1cocn1 + nitric acid (O[N+](=O)[O-]) = O=C(Oc1cccc2[nH]cc(C=NO)c12)c1ncoc1[N+](=O)[O-] + water (O): -18.9
O=C(Oc1cccc2[nH]cc(C=NO)c12)c1cocn1 + hydrogen ([H][H]) = O=C(Oc1cccc2[nH]cc(CNO)c12)c1cocn1: -13.4
O=C(Oc1cccc2[nH]cc(C=NO)c12)c1cocn1 + methane (C) = Cc1cocn1 + O=COc1cccc2[nH]cc(C=NO)c12: 6.9
O=C(Oc1cccc2[nH]cc(C=NO)c12)c1cocn1 + chlorine (ClCl) = O=C(Oc1cccc2[nH]c(Cl)c(C=NO)c12)c1cocn1 + hydrogen chloride (Cl): -26.1
O=C(Oc1cccc2[nH]cc(C=NO)c12)c1cocn1 + nitric acid (O[N+](=O)[O-]) = O=C(Oc1c([N+](=O)[O-])ccc2[nH]cc(C=NO)c12)c1cocn1 + water (O): -25.8
O=C(Oc1cccc2cc[nH]c12)C1(NO)Cc2ncnnc2C1 + methane (C) = CC1(NO)Cc2ncnnc2C1 + O=COc1cccc2cc[nH]c12: 10.5
O=C(Oc1cccc2cc[nH]c12)C1(NO)Cc2ncnnc2C1 + chlorine (ClCl) = O=C(Oc1ccc(Cl)c2cc[nH]c12)C1(NO)Cc2ncnnc2C1 + hydrogen chloride (Cl): -26.8
O=C(Oc1cccc2cc[nH]c12)C1(NO)Cc2ncnnc2C1 + chlorine (ClCl) = O=C(Oc1cccc2cc[nH]c12)C1(NO)Cc2ncnnc2C1Cl + hydrogen chloride (Cl): -25.8
O=C(Oc1cccc2cc[nH]c12)C1(NO)Cc2ncnnc2C1 + chlorine (ClCl) = O=C(Oc1cccc2cc[nH]c12)C1(NO)Cc2nncnc2C1Cl + hydrogen chloride (Cl): -24.3
O=C(Oc1cccc2cc[nH]c12)C1(NO)Cc2ncnnc2C1 + water (O) = O=C(O)C1(NO)Cc2ncnnc2C1 + Oc1cccc2cc[nH]c12: 2.4
O=C(Oc1cccc2cc[nH]c12)C1(NO)Cc2ncnnc2C1 + nitric acid (O[N+](=O)[O-]) = O=C(Oc1c([N+](=O)[O-])ccc2cc[nH]c12)C1(NO)Cc2ncnnc2C1 + water (O): -28.9
O=C(Oc1cccc2cc[nH]c12)C1(NO)Cc2ncnnc2C1 + nitric acid (O[N+](=O)[O-]) = O=C(Oc1ccc([N+](=O)[O-])c2cc[nH]c12)C1(NO)Cc2ncnnc2C1 + water (O): -30.0
O=C(Oc1cccc2cc[nH]c12)C1(NO)Cc2ncnnc2C1 + chlorine (ClCl) = O=C(Oc1cccc2cc[nH]c12)C1(NO)Cc2nnc(Cl)nc2C1 + hydrogen chloride (Cl): -26.4